Geometry, computed (gas phase, Å, at the energy minimum)

30
C13H16O
C 3.08 1.57 -0.86
H -1.51 0.41 -0.71
O -0.36 -0.69 -2.03
C -1.46 -1.06 -2.82
C -2.01 -1.56 3.29
H -2.35 -1.23 -2.21
H -0.75 -1.62 0.14
H 0.10 1.10 3.33
H 2.53 -0.19 -2.09
H -1.69 -0.29 -3.56
H -2.68 -2.10 3.94
C 2.61 0.88 -2.12
H 1.31 2.59 -1.67
H 3.34 0.94 -0.03
C 0.69 0.62 0.79
C -1.81 -1.97 1.98
H 1.55 1.01 1.31
H -1.46 -0.13 4.80
C -0.25 -0.15 1.62
C -1.32 -0.45 3.78
C -0.62 0.53 -1.34
H -2.32 -2.84 1.60
C -0.44 0.24 2.95
C -0.93 -1.28 1.15
C 1.64 1.65 -1.25
H 3.68 2.46 -0.97
H 2.88 1.31 -3.07
C 0.58 0.90 -0.52
H -1.20 -1.98 -3.34
H -0.82 1.32 -2.08
SMILES: COC/C(=C\c1ccccc1)C1CC1

25
C9H14O2
C 4.06 0.17 -1.28
H -3.02 -0.75 -2.13
O 2.68 -0.03 -1.49
H 4.25 1.14 -0.81
C -0.31 -0.08 1.72
C -0.52 -0.27 0.25
C -2.83 0.68 -0.44
C -1.91 -0.50 -0.23
H 2.35 -0.76 0.43
C -2.32 -0.10 -1.62
H 4.54 0.14 -2.25
H -1.59 0.37 -2.25
C -1.51 -0.17 2.62
H -2.39 -1.38 0.16
C 0.53 -0.24 -0.59
H -3.86 0.58 -0.16
H -2.40 1.66 -0.29
H 4.48 -0.61 -0.64
H -1.20 0.01 3.64
H -1.97 -1.15 2.54
H 0.35 -0.40 -1.65
O 0.80 0.13 2.18
H -2.27 0.56 2.32
C 1.97 0.00 -0.26
H 2.10 0.97 0.24
SMILES: COC/C=C(\C(C)=O)C1CC1

29
C10H18O
H 1.05 0.71 -1.86
H -0.71 -3.97 -1.09
C 0.25 1.84 2.34
H -1.53 -0.93 -1.46
H 1.44 2.79 -0.77
C 0.30 -0.63 0.85
H -0.60 -0.73 -3.02
C 0.12 0.54 -1.34
C -1.09 1.18 -1.98
H 0.22 2.86 2.73
H -0.65 2.40 0.48
C 0.25 1.88 0.81
H 1.15 1.36 2.72
O -0.90 -2.63 0.49
H -1.87 -4.38 0.19
H 1.46 3.67 0.75
C -0.89 -3.95 -0.01
H -0.62 1.31 2.73
H -1.87 1.52 -1.32
H 0.34 -0.59 1.93
C 0.35 -2.00 0.27
H 2.38 2.18 0.59
H -0.13 -4.56 0.48
C 0.22 0.51 0.16
C -0.89 -0.31 -2.07
C 1.46 2.68 0.31
H 1.14 -2.58 0.76
H -0.94 1.77 -2.87
H 0.57 -1.97 -0.80
SMILES: COC/C=C(/C(C)C)C1CC1